Bonds broken and formed (calculated, isolated molecules, 298.15 K, bond dissociation enthalpies in kJ/mol, machine-learned potential, ±2 kJ/mol):

CSc1ccc(Cl)cn1 + hydrogen sulfide, S → CSc1ccc(S)cn1 + hydrogen chloride, Cl
Broken: C-Cl in CSc1ccc(Cl)cn1 406, S-H in hydrogen sulfide, S 380
Formed: C-S in CSc1ccc(S)cn1 369, Cl-H in hydrogen chloride, Cl 431
ΔH = 786 - 800 = -14 kJ/mol

C=CCC=CCC=C + bromine, BrBr → C=CCBr + C=CCC=CBr
Broken: C-C in C=CCC=CCC=C 361, Br-Br in bromine, BrBr 192
Formed: C-Br in C=CCBr 235, C-Br in C=CCC=CBr 339
ΔH = 553 - 574 = -21 kJ/mol